Enthalpies of isomers (calculated, gas phase, 298.15 K):

C7H6N2O3 (±2 kJ/mol):

| isomer | ΔH relative to the lowest isomer listed (kJ/mol) |
| --- | --- |
| O=CN(C(=O)O)c1ccncc1 | 0.0 |
| CC(=O)Oc1cnc(C=O)cn1 | 91.8 |
| CC(=O)c1cc([N+](=O)[O-])ccn1 | 329.7 |
| CC(=O)c1cccnc1[N+](=O)[O-] | 352.7 |

C8H17N (±0.8 kJ/mol):

| isomer | ΔH relative to the lowest isomer listed (kJ/mol) |
| --- | --- |
| CC/C=N/CC(C)(C)C | 0.0 |
| CC/C=N\CC(C)(C)C | 13.9 |